## Calculated bonds broken and formed (isolated molecules, 298.15 K, bond dissociation enthalpies in kcal/mol, from a machine-learned potential, ±0.4 kcal/mol)

ClCC1C=C1 + OO (hydrogen peroxide) -> OC(Cl)C1C=C1 + O (water)
Broken: C-H in ClCC1C=C1 94.5, O-O in OO (hydrogen peroxide) 50.1
Formed: C-O in OC(Cl)C1C=C1 93.5, H-O in O (water) 118.6
ΔH = 144.6 - 212.1 = -67.5 kcal/mol